Enthalpies of homolysis of C#CCC1=CC(CC#N)C1 (calculated, isolated molecules, 298.15 K, from a machine-learned potential, ±0.5 kcal/mol)

| bond | radicals formed | enthalpy of homolysis (kcal/mol) |
| --- | --- | --- |
| C-C | [C]#C + [CH2]C1=CC(CC#N)C1 | 110.0 |
| C-C | C#C[CH2] + N#CCC1C=[C]C1 | 92.6 |
| C-C | C#CCC1=C[CH]C1 + [CH2]C#N | 75.9 |
| C-C | C#CCC1=CC([CH2])C1 + [C]#N | 120.9 |
| C-H | [C]#CCC1=CC(CC#N)C1 + [H] | 133.4 |
| C-H | C#C[CH]C1=CC(CC#N)C1 + [H] | 77.9 |
| C-H | C#CCC1=[C]C(CC#N)C1 + [H] | 112.5 |
| C-H | C#CCC1=C[C](CC#N)C1 + [H] | 92.2 |
| C-H | C#CCC1=CC([CH]C#N)C1 + [H] | 92.6 |
| C-H | C#CCC1=CC(CC#N)[CH]1 + [H] | 91.6 |